## Reaction energies, calculated (gas phase, 298.15 K, machine-learned potential, ±2 kJ/mol)

reaction: reaction enthalpy (kJ/mol); Gibbs energy of reaction (kJ/mol); log10 K
C=CN1CCCC1 + hydrogen chloride, Cl = ClCCN1CCCC1: -37.3; 6.0; -1.0
N#CC1CCC([N+](=O)[O-])C1 + methane, C = hydrogen cyanide, C#N + CC1CCC([N+](=O)[O-])C1: 33.9; 31.4; -5.5
O=C(O)CS(=O)(=O)O = CS(=O)(=O)O + carbon dioxide, O=C=O: -38.4; -85.6; 15.0